Geometry of Nc1cc(/N=C/[C@@]2(C(=O)O)C[C@H](NB(O)O)O2)cnn1, C9H12BN5O5, calculated (gas phase, Å, at the energy minimum)

32
C9H12BN5O5
N -3.70 -0.40 -4.56
C -3.43 -0.65 -3.23
C -2.35 -0.04 -2.58
C -2.21 -0.30 -1.24
N -1.19 0.27 -0.45
C 0.01 0.16 -0.87
C 1.15 0.75 -0.10
C 2.05 1.54 -1.05
O 1.61 2.29 -1.87
O 3.36 1.33 -0.86
C 0.80 1.45 1.21
C 1.37 0.21 1.90
N 2.33 0.37 2.90
B 2.67 -0.56 3.93
O 2.08 -1.79 4.07
O 3.63 -0.18 4.81
O 1.90 -0.27 0.60
C -3.17 -1.12 -0.63
N -4.16 -1.68 -1.30
N -4.30 -1.45 -2.61
H -4.35 -1.05 -4.96
H -2.91 -0.18 -5.14
H -1.68 0.63 -3.10
H 0.26 -0.41 -1.77
H 3.43 0.62 -0.19
H 1.39 2.34 1.40
H -0.26 1.65 1.37
H 0.60 -0.49 2.22
H 2.89 1.21 2.84
H 1.48 -2.05 3.37
H 3.81 -0.86 5.45
H -3.12 -1.34 0.43

Rotational constants (GHz): 0.589, 0.149, 0.123